Conformers, calculated (isolated molecules, atoms numbered as in the SMILES, hydrogens last, ±0.004 eV)

CC(=O)OC1=CCC[C@H]1[S@](C)=O:

{"conformer": "1", "shape": "C1-C2-O4-C5 164°; C2-O4-C5-C6 129°; C8-C9-S10-C11 -69°", "delta_e_ev": 0.000}
{"conformer": "2", "shape": "C1-C2-O4-C5 178°; C2-O4-C5-C6 134°; C8-C9-S10-C11 175°", "delta_e_ev": 0.020}
{"conformer": "3", "shape": "C1-C2-O4-C5 174°; C2-O4-C5-C6 128°; C8-C9-S10-C11 61°", "delta_e_ev": 0.049}
{"conformer": "4", "shape": "C1-C2-O4-C5 -178°; C2-O4-C5-C6 11°; C8-C9-S10-C11 174°", "delta_e_ev": 0.069}
{"conformer": "5", "shape": "C1-C2-O4-C5 -162°; C2-O4-C5-C6 -60°; C8-C9-S10-C11 -82°", "delta_e_ev": 0.086}

CC(=O)OC1=CCC[C@H]1[S@@](C)=O:

{"conformer": "1", "shape": "C1-C2-O4-C5 161°; C2-O4-C5-C6 143°; C8-C9-S10-C11 68°", "delta_e_ev": 0.000}
{"conformer": "2", "shape": "C1-C2-O4-C5 172°; C2-O4-C5-C6 136°; C8-C9-S10-C11 -71°", "delta_e_ev": 0.023}
{"conformer": "3", "shape": "C1-C2-O4-C5 177°; C2-O4-C5-C6 126°; C8-C9-S10-C11 -177°", "delta_e_ev": 0.045}
{"conformer": "4", "shape": "C1-C2-O4-C5 -176°; C2-O4-C5-C6 4°; C8-C9-S10-C11 -77°", "delta_e_ev": 0.063}
{"conformer": "5", "shape": "C1-C2-O4-C5 176°; C2-O4-C5-C6 4°; C8-C9-S10-C11 -175°", "delta_e_ev": 0.067}